Vibrations, computed (gas phase, harmonic)

CN(/C=C\c1ccc(C(F)(F)F)cc1)CBr, C11H11BrF3N:

Frequencies (harmonic, cm-1): 5, 24, 41, 62, 86, 96, 136, 153, 181, 215, 268, 278, 308, 360, 398, 407, 414, 432, 483, 536, 558, 584, 602, 613, 642, 735, 746, 765, 783, 810, 858, 867, 907, 918, 959, 982, 1002, 1037, 1082, 1091, 1128, 1129, 1156, 1176, 1204, 1206, 1223, 1233, 1262, 1315, 1335, 1346, 1358, 1387, 1438, 1452, 1467, 1496, 1505, 1518, 1558, 1617, 1665, 1694, 3027, 3107, 3129, 3148, 3167, 3178, 3184, 3198, 3209, 3213, 3213
Zero-point energy: 5.521 eV
Entropy at 298.15 K (vibrations below 60 cm^-1 counted as 60): 534.5 J/(mol K)
Rotational constants (GHz): 1.444, 0.112, 0.109

CN(/C=C\c1ccc(C(F)(F)F)cc1)CP(C)C, C13H17F3NP:

Frequencies (harmonic, cm-1): 2, 21, 33, 45, 58, 77, 106, 145, 156, 177, 190, 204, 223, 234, 247, 264, 278, 284, 324, 341, 405, 413, 419, 443, 492, 539, 583, 599, 609, 643, 672, 705, 726, 731, 744, 749, 780, 804, 816, 839, 853, 859, 895, 910, 945, 952, 967, 980, 996, 1033, 1087, 1090, 1127, 1153, 1161, 1169, 1201, 1202, 1229, 1249, 1289, 1295, 1317, 1330, 1334, 1341, 1359, 1433, 1437, 1452, 1459, 1465, 1469, 1476, 1479, 1481, 1489, 1528, 1557, 1613, 1660, 1681, 2999, 3016, 3019, 3023, 3063, 3075, 3108, 3110, 3126, 3128, 3129, 3137, 3176, 3180, 3182, 3200, 3213
Zero-point energy: 7.564 eV
Entropy at 298.15 K (vibrations below 60 cm^-1 counted as 60): 596.1 J/(mol K)
Rotational constants (GHz): 0.798, 0.149, 0.138